Reaction energies, calculated (isolated molecules, 298.15 K, from a machine-learned potential, ±0.6 kcal/mol)

reaction,type,heat of reaction (kcal/mol)
N#Cc1ncnn1C=O + CN (methylamine) ⇌ CN=Cn1ncnc1C#N + O (water),imine formation with methylamine,-3.8
N#Cc1ncsn1 + O[N+](=O)[O-] (nitric acid) ⇌ N#Cc1nsc([N+](=O)[O-])n1 + O (water),nitration of the aromatic ring with nitric acid,-18.1
N#Cc1nnc(F)s1 + C (methane) ⇌ C#N (hydrogen cyanide) + Cc1nnc(F)s1,exchange of groups with methane,-2.3
N#Cc1nnc(N)[nH]1 + O (water) ⇌ NC(=O)c1nnc(N)[nH]1,addition of water to the C≡N bond,-28.2
N#Cc1nnc[nH]1 + O (water) ⇌ NC(=O)c1nnc[nH]1,addition of water to the C≡N bond,-28.6
N#Cc1nncnc1F + ClCl (chlorine) ⇌ N#Cc1nnc(Cl)nc1F + Cl (hydrogen chloride),chlorination of the aromatic ring,-27.0
N#Cc1nnco1 + C (methane) ⇌ C#N (hydrogen cyanide) + Cc1nnco1,exchange of groups with methane,-5.1